**Bond lengths and angles of CC[C@H](Oc1cc(B(O)O)c(C)cc1N)c1ccccc1 (calculated, gas phase, atoms numbered as in the SMILES, hydrogens last)**

bond: length (Å)
C1-C2: 1.522
C2-C3: 1.525
C3-O4: 1.421
O4-C5: 1.373
C5:C6: 1.382
C6:C7: 1.406
C7-B8: 1.561
B8-O9: 1.373
B8-O10: 1.365
C7:C11: 1.405
C11-C12: 1.506
C11:C13: 1.394
C13:C14: 1.391
C14-N15: 1.389
C3-C16: 1.512
C16:C17: 1.394
C17:C18: 1.391
C18:C19: 1.391
C19:C20: 1.391
C20:C21: 1.391
C14:C5: 1.401
C21:C16: 1.392

angle: value (degrees)
C1-C2-C3: 114.0
C2-C3-O4: 106.4
C2-C3-C16: 112.4
O4-C3-C16: 112.3
C3-O4-C5: 117.8
O4-C5-C6: 125.7
O4-C5-C14: 114.6
C6-C5-C14: 119.7
C5-C6-C7: 122.1
C6-C7-B8: 117.4
C6-C7-C11: 118.2
B8-C7-C11: 124.4
C7-B8-O9: 122.4
C7-B8-O10: 121.2